Reaction energies, computed (isolated molecules, 298.15 K, ±2 to 4 kJ/mol)

reaction: ΔH (kJ/mol)
CCc1nnns1 + C (methane) → CC (ethane) + Cc1nnns1: 11
CCc1nnns1 + ClCl (chlorine) → CC(Cl)c1nnns1 + Cl (hydrogen chloride): -116
CCc1nnns1 + ClCl (chlorine) → ClCCc1nnns1 + Cl (hydrogen chloride): -115
CCc1noc(C(N)(F)NN)n1 + ClCl (chlorine) → NNC(N)(F)c1nc(CCCl)no1 + Cl (hydrogen chloride): -110
CCc1noc(C(N)(F)NN)n1 + ClCl (chlorine) → CC(Cl)c1noc(C(N)(F)NN)n1 + Cl (hydrogen chloride): -108
CCc1noc(C(N)(F)NN)n1 + C (methane) → CCc1noc(C)n1 + NNC(N)F: 1
CCc1noc(O)n1 + ClCl (chlorine) → Oc1nc(CCCl)no1 + Cl (hydrogen chloride): -115
CCc1noc(O)n1 + ClCl (chlorine) → CC(Cl)c1noc(O)n1 + Cl (hydrogen chloride): -114
CCc1noc2c1CC2 + ClCl (chlorine) → ClCCc1noc2c1CC2 + Cl (hydrogen chloride): -119
CCc1noc2c1CC2 + ClCl (chlorine) → CCc1noc2c1C(Cl)C2 + Cl (hydrogen chloride): -124
CCc1nsc(NN)n1 + ClCl (chlorine) → CC(Cl)c1nsc(NN)n1 + Cl (hydrogen chloride): -118
CCc1nsc(NN)n1 + ClCl (chlorine) → NNc1nc(CCCl)ns1 + Cl (hydrogen chloride): -119
CCc1nsc(O)n1 + ClCl (chlorine) → Oc1nc(CCCl)ns1 + Cl (hydrogen chloride): -118
CCc1nsc(O)n1 + ClCl (chlorine) → CC(Cl)c1nsc(O)n1 + Cl (hydrogen chloride): -118
CCn1c(C=NO)cc(F)c1Nc1nnsn1 + C (methane) → CC (ethane) + Cn1c(C=NO)cc(F)c1Nc1nnsn1: 20
CCn1c(C=NO)cc(F)c1Nc1nnsn1 + ClCl (chlorine) → ON=Cc1cc(F)c(Nc2nnsn2)n1CCCl + Cl (hydrogen chloride): -117
CCn1c(C=NO)cc(F)c1Nc1nnsn1 + [H][H] (hydrogen) → CCn1c(CNO)cc(F)c1Nc1nnsn1: -46
CCn1c(C=NO)cc(F)c1Nc1nnsn1 + O[N+](=O)[O-] (nitric acid) → CCn1c(C=NO)c([N+](=O)[O-])c(F)c1Nc1nnsn1 + O (water): -101
CCn1cc(F)cc1C + ClCl (chlorine) → Cc1cc(F)cn1CCCl + Cl (hydrogen chloride): -116
CCn1cc(F)cc1C + O[N+](=O)[O-] (nitric acid) → CCn1c(C)cc(F)c1[N+](=O)[O-] + O (water): -113
CCn1cc(F)cc1C + ClCl (chlorine) → CCn1cc(F)c(Cl)c1C + Cl (hydrogen chloride): -111
CCn1cc(F)cc1C + C (methane) → CC (ethane) + Cc1cc(F)cn1C: 20
CCn1cc(F)cn1 + ClCl (chlorine) → Fc1cnn(CCCl)c1 + Cl (hydrogen chloride): -116
CCn1cc(F)cn1 + ClCl (chlorine) → CCn1cc(F)c(Cl)n1 + Cl (hydrogen chloride): -110
CCn1cc(F)cn1 + ClCl (chlorine) → CC(Cl)n1cc(F)cn1 + Cl (hydrogen chloride): -122
CCn1cc(F)cn1 + ClCl (chlorine) → CCn1ncc(F)c1Cl + Cl (hydrogen chloride): -107
CCn1cc(N)nn1 + ClCl (chlorine) → CC(Cl)n1cc(N)nn1 + Cl (hydrogen chloride): -121
CCn1cc(N)nn1 + ClCl (chlorine) → Nc1cn(CCCl)nn1 + Cl (hydrogen chloride): -114
CCn1cc(N)nn1 + O[N+](=O)[O-] (nitric acid) → CCn1nnc(N)c1[N+](=O)[O-] + O (water): -123
CCn1cc2c(c1C(F)F)CCS2 + ClCl (chlorine) → CC(Cl)n1cc2c(c1C(F)F)CCS2 + Cl (hydrogen chloride): -123
CCn1cc2c(c1C(F)F)CCS2 + OO (hydrogen peroxide) → CCn1cc2c(c1C(F)F)CCS2=O + O (water): -212
CCn1cc2c(c1C(F)F)CCS2 + ClCl (chlorine) → CCn1cc2c(c1C(F)F)C(Cl)CS2 + Cl (hydrogen chloride): -124
CCn1cc2c(c1C(F)F)CCS2 + C (methane) → CCn1cc2c(c1C)CCS2 + FCF: 26
CCn1ccc(C)c1 + ClCl (chlorine) → CCn1cc(C)c(Cl)c1 + Cl (hydrogen chloride): -120
CCn1ccc(C)c1 + O[N+](=O)[O-] (nitric acid) → CCn1ccc(C)c1[N+](=O)[O-] + O (water): -130
CCn1ccc(C)c1 + ClCl (chlorine) → CCn1ccc(CCl)c1 + Cl (hydrogen chloride): -119
CCn1ccc(C)c1 + ClCl (chlorine) → CCn1cc(C)cc1Cl + Cl (hydrogen chloride): -118